Computed bond dissociation enthalpy by substituent (gas phase, 298.15 K, machine-learned potential, ±0.02 eV)

substituent: molecule, product, bond dissociation enthalpy (eV)
cyclopropyl: CCc1ccc(C2CC2)nc1, CCc1[c]cc(C2CC2)nc1 + [H], 4.840
methylthio: CCc1ccc(SC)nc1, CCc1[c]cc(SC)nc1 + [H], 4.847
methoxy: CCc1ccc(OC)nc1, CCc1[c]cc(OC)nc1 + [H], 4.858
bromo: CCc1ccc(Br)nc1, CCc1[c]cc(Br)nc1 + [H], 4.860
acetoxy: CCc1ccc(OC(C)=O)nc1, CCc1[c]cc(OC(C)=O)nc1 + [H], 4.874